Calculated positions (bohr) and forces (hartree/bohr, ±0.00018), distorted molecules. Atoms in the order of the SMILES, hydrogens last

# C[S@](=O)CC(=O)/C=C/CCl

Energy above the relaxed shape: 0.0085 hartree

{"atoms": ["C", "S", "O", "C", "C", "O", "C", "C", "C", "Cl", "H", "H", "H", "H", "H", "H", "H", "H", "H"],
 "positions": [[4.169, 2.864, -1.26], [2.894, 2.574, 1.895], [3.232, -0.089, 2.649], [-0.453, 3.053, 1.224], [-1.426, 1.859, -1.177], [-1.525, 3.057, -3.126], [-2.232, -0.861, -1.139], [-1.683, -2.439, 0.714], [-2.204, -5.218, 0.832], [-3.868, -6.325, -1.946], [3.458, 4.695, -2.06], [6.121, 2.84, -1.104], [3.423, 1.321, -2.375], [-0.665, 5.15, 0.928], [-1.527, 2.536, 2.881], [-3.109, -1.472, -2.99], [-0.615, -1.709, 2.346], [-3.424, -5.574, 2.471], [-0.446, -6.254, 0.958]],
 "forces": [[-0.0554, 0.0219, -0.005], [0.0023, 0.005, 0.0024], [0.0024, -0.0081, 0.0029], [-0.0017, 0.0332, -0.0173], [-0.0063, -0.0241, 0.0052], [0.0012, 0.0048, -0.0024], [-0.0081, 0.0149, -0.0425], [0.0105, -0.0057, 0.0198], [-0.0135, 0.0109, -0.0087], [0.0059, 0.0001, 0.0112], [0.009, -0.0161, 0.0062], [0.0364, -0.0014, 0.0033], [0.0023, -0.0036, -0.003], [0.0039, -0.0189, 0.0047], [0.0024, -0.0048, 0.0057], [0.0092, 0.0058, 0.0273], [-0.006, -0.006, -0.0062], [0.0051, -0.0043, -0.0055], [0.0005, -0.0036, 0.0017]]}

# COC(C)(OC)C1CCC1

Energy above the relaxed shape: 0.2051 hartree

{"atoms": ["C", "O", "C", "C", "O", "C", "C", "C", "C", "C", "H", "H", "H", "H", "H", "H", "H", "H", "H", "H", "H", "H", "H", "H", "H", "H"],
 "positions": [[3.059, 3.525, -0.847], [1.511, 2.182, -2.541], [-0.325, 0.141, -1.356], [-1.595, -0.94, -3.488], [-2.023, 1.663, 0.182], [-3.594, 3.806, -1.291], [1.018, -1.781, 0.252], [-0.6, -3.632, 1.27], [0.991, -3.205, 4.111], [1.63, -0.843, 2.999], [1.823, 4.268, 0.521], [4.015, 4.751, -2.121], [4.571, 2.083, 0.214], [-2.12, 0.139, -4.745], [-3.193, -2.142, -2.752], [-0.264, -2.189, -4.46], [-2.402, 4.615, -2.643], [-4.898, 2.403, -2.247], [-4.483, 4.888, 0.272], [2.536, -2.591, -0.517], [-0.558, -5.599, 0.432], [-2.754, -3.031, 1.812], [2.57, -4.99, 3.748], [-0.055, -3.613, 5.598], [0.599, 0.662, 3.82], [4.109, -0.057, 3.636]],
 "forces": [[0.0293, -0.074, 0.0103], [-0.0266, -0.0553, -0.0008], [0.0271, 0.1022, 0.0076], [0.0302, -0.1529, 0.0891], [0.0007, 0.0168, -0.0132], [-0.0087, -0.1007, 0.0349], [-0.0255, 0.116, 0.0379], [-0.0885, -0.074, 0.0871], [0.0483, -0.1253, -0.119], [0.1123, 0.0531, 0.0061], [-0.0043, 0.0232, 0.0229], [0.0113, 0.0195, 0.0038], [-0.0352, 0.0412, -0.0273], [-0.06, 0.1204, -0.1208], [0.015, 0.0122, -0.011], [-0.0013, -0.0049, 0.003], [0.0175, 0.0221, -0.0114], [0.0015, 0.0334, 0.0076], [0.0114, -0.0057, -0.0188], [0.062, -0.023, -0.0392], [-0.0043, 0.0231, 0.0104], [0.0539, -0.0111, -0.0237], [-0.0366, 0.0562, 0.0199], [-0.0423, -0.0069, 0.0754], [-0.0166, 0.0171, -0.007], [-0.0705, -0.0225, -0.024]]}